Geometry (calculated, gas phase, Å, at the energy minimum):

C[Si](C)(C)c1cccnc1O, C8H13NOSi:

Rotational constants (GHz): 1.557, 0.726, 0.586

24
C[Si](C)(C)c1cccnc1O
H 0.2766 -2.8443 -0.0446
H 3.0986 0.0753 -1.3524
C 0.0994 -0.6591 -2.4544
H 0.8378 -1.1269 -3.1073
C -0.3238 0.5729 1.7073
H 1.5351 -2.1427 0.9749
H -3.6734 1.6188 0.3138
H 1.9271 -2.7058 -0.6537
Si 0.7845 -0.5162 -0.7217
H 0.8195 0.4753 3.1769
C 2.3243 0.5356 -0.7364
C -0.5277 0.3053 0.3424
H 2.1199 1.5284 -1.1392
N -1.1864 1.1492 2.5255
H 2.7167 0.6531 0.2732
C -1.7691 0.6995 -0.1474
H -0.1398 0.3183 -2.8759
H -2.0109 0.5326 -1.1893
H -3.0592 1.9815 2.6970
O 0.8643 0.2124 2.2504
C -2.7080 1.3098 0.6848
C -2.3689 1.5122 2.0090
H -0.8022 -1.2728 -2.4853
C 1.1654 -2.2124 -0.0475

CC(=O)OC[C@H](N=O)[C@H]1CO1, C6H9NO4:

Rotational constants (GHz): 1.809, 0.641, 0.565

20
CC(=O)OC[C@H](N=O)[C@H]1CO1
C -2.5359 -1.7467 0.9333
H -2.0912 0.8742 0.8430
C -1.2990 -1.0831 0.5404
H -2.5283 -2.8097 1.1308
O 0.9454 0.4602 -0.3790
H 3.7688 0.7284 -2.0065
N -0.4327 0.7280 2.0605
C 1.7878 0.9854 -1.2959
C -1.1147 0.3865 0.7728
H -0.8538 0.9536 -1.2846
O 1.4810 1.8954 -2.0183
H -0.3961 -1.6729 0.4545
H -0.2349 2.1413 -0.1222
H -3.3075 -1.1729 1.4315
O -0.1613 -0.2316 2.7382
H 2.9657 -0.7738 -1.4872
C 3.1100 0.2825 -1.2708
O -2.3041 -1.3841 -0.4324
H 3.5462 0.3604 -0.2773
C -0.3452 1.0787 -0.3307